Heats of reaction, computed (isolated molecules, 298.15 K, ±4 kJ/mol)

reaction: heat of reaction (kJ/mol)
C[Si](C)(C)CC(N)c1ccc(F)cc1 + ClCl (chlorine) ⇌ C[Si](C)(C)CC(N)(Cl)c1ccc(F)cc1 + Cl (hydrogen chloride): -146.9
C[Si](C)(C)CC(N)c1ccc(F)cc1 + C (methane) ⇌ CC[Si](C)(C)C + NCc1ccc(F)cc1: 31.6
O=C(NC1CCCCS1)NC12CCCOCNC1CCC2 + O (water) ⇌ NC12CCCOCNC1CCC2 + O=C(O)NC1CCCCS1: 23.6
O=C(NC1CCCCS1)NC12CCCOCNC1CCC2 + ClCl (chlorine) ⇌ O=C(NC1CC(Cl)CCS1)NC12CCCOCNC1CCC2 + Cl (hydrogen chloride): -120.5
CN(Cc1ccc(Cl)cc1)N=O + C (methane) ⇌ CN(C)N=O + Cc1ccc(Cl)cc1: 16.1
CN(Cc1ccc(Cl)cc1)N=O + O[N+](=O)[O-] (nitric acid) ⇌ CN(Cc1ccc(Cl)cc1[N+](=O)[O-])N=O + O (water): -107.0